Distorted molecules: computed positions (Å) and forces (eV/Å, ±0.009); atoms in the order of the SMILES, hydrogens last

C=C(C)c1cc(C(C)C)n[nH]1

Energy above the relaxed shape: 0.38 eV

atom x y z Fx Fy Fz
C1 -2.80 0.52 1.70 0.00 0.00 0.00
C2 -2.20 -0.62 1.32 0.08 -0.11 -0.05
C3 -2.77 -1.97 1.65 0.01 0.02 0.00
C4 -0.95 -0.59 0.56 -0.07 -0.41 0.04
C5 -0.15 0.44 0.10 0.79 -0.60 -0.49
C6 0.93 -0.19 -0.56 0.01 -2.68 -0.07
C7 2.09 0.46 -1.25 -0.06 -0.13 0.03
C8 2.92 1.29 -0.27 0.00 0.00 0.03
C9 1.63 1.31 -2.43 0.01 0.03 -0.01
N10 0.80 -1.64 -0.52 0.48 5.12 -0.18
N11 -0.32 -1.73 0.16 -0.89 -1.26 0.50
H12 -3.72 0.49 2.26 0.00 0.00 0.00
H13 -2.38 1.48 1.46 0.00 0.03 0.00
H14 -3.70 -1.86 2.20 0.00 0.00 0.00
H15 -2.08 -2.55 2.25 -0.01 0.00 0.00
H16 -2.99 -2.53 0.74 0.00 -0.01 0.00
H17 -0.32 1.49 0.22 0.04 0.00 -0.03
H18 2.71 -0.36 -1.63 0.02 0.00 -0.01
H19 3.78 1.73 -0.77 0.02 0.01 -0.01
H20 3.27 0.68 0.56 0.00 0.00 -0.01
H21 2.32 2.10 0.14 0.00 -0.01 -0.01
H22 2.48 1.75 -2.95 0.00 0.00 0.00
H23 0.99 2.13 -2.08 0.01 -0.02 -0.01
H24 1.06 0.72 -3.14 0.00 -0.01 0.00
H25 -0.62 -2.68 0.32 -0.45 0.01 0.27

CSCC[C@@H](Br)c1ccc(C)cc1

Energy above the relaxed shape: 1.17 eV

atom x y z Fx Fy Fz
C1 1.60 1.50 3.83 -2.90 -2.15 1.48
S2 0.08 1.12 2.83 1.41 -0.70 0.31
C3 0.62 -0.51 2.08 -0.07 0.41 0.99
C4 1.83 -0.38 1.11 -1.34 -1.05 2.03
C5 1.61 0.54 0.03 -1.43 3.28 -2.59
Br6 3.23 0.66 -1.09 0.13 -0.15 -0.06
C7 0.42 0.25 -0.83 0.05 -1.68 -0.09
C8 0.33 -1.01 -1.46 0.99 -1.60 -1.06
C9 -0.76 -1.45 -2.20 -0.11 1.17 0.54
C10 -1.87 -0.57 -2.28 -1.60 -3.35 -2.31
C11 -3.14 -0.97 -3.14 0.43 1.22 3.61
C12 -1.85 0.59 -1.63 0.56 3.68 1.88
C13 -0.71 1.02 -0.88 -1.18 1.53 0.24
H14 2.41 1.70 3.27 2.53 0.48 -2.00
H15 1.38 2.34 4.42 -0.47 1.37 0.65
H16 1.80 0.70 4.56 -0.10 0.16 -0.64
H17 0.89 -1.24 2.94 -0.68 1.14 -1.51
H18 -0.33 -0.78 1.56 0.97 -0.31 0.35
H19 2.68 -0.01 1.63 1.00 -0.09 0.89
H20 2.00 -1.37 0.75 0.41 -0.45 -0.31
H21 1.46 1.63 0.28 0.42 -1.17 0.55
H22 1.23 -1.68 -1.48 -0.70 0.64 0.27
H23 -0.82 -2.40 -2.72 0.30 0.19 0.23
H24 -3.35 -2.01 -3.00 0.10 -1.01 -0.18
H25 -4.03 -0.47 -2.65 1.05 -0.19 -1.19
H26 -2.92 -0.74 -4.14 -0.28 0.42 -1.43
H27 -2.69 1.31 -1.69 0.43 -0.68 0.04
H28 -0.76 2.00 -0.33 0.09 -1.11 -0.68